# Deprotonation enthalpies of CC(C)(C)C(=O)CCC(=O)[SiH3] (computed, isolated molecules, 298.15 K, ±2 kJ/mol)

ion formed: atom; deprotonation enthalpy (kJ/mol)
- CC(C)(C)C(=O)C[CH-]C(=O)[SiH3]: C; 1446